Conformers of NC[C@@H]1CS[C@@H](O)O[C@@H]1F, calculated (gas phase, atoms numbered as in the SMILES, hydrogens last, ±0.1 kcal/mol)

conformer,shape,energy above the lowest (kcal/mol)
1,H11-N1-C2-C3 -167°; N1-C2-C3-C4 -175°; S5-C6-O7-H19 63°; C2 on C3 equatorial; O7 on C6 equatorial; F10 on C9 axial,0.00
2,H11-N1-C2-C3 -86°; N1-C2-C3-C4 177°; S5-C6-O7-H19 63°; C2 on C3 equatorial; O7 on C6 equatorial; F10 on C9 axial,0.51
3,H11-N1-C2-C3 -174°; N1-C2-C3-C4 47°; S5-C6-O7-H19 61°; C2 on C3 equatorial; O7 on C6 equatorial; F10 on C9 axial,0.81
4,H11-N1-C2-C3 65°; N1-C2-C3-C4 -65°; S5-C6-O7-H19 61°; C2 on C3 equatorial; O7 on C6 equatorial; F10 on C9 axial,1.14
5,H11-N1-C2-C3 52°; N1-C2-C3-C4 52°; S5-C6-O7-H19 62°; C2 on C3 equatorial; O7 on C6 equatorial; F10 on C9 axial,1.64